Reaction thermochemistry, computed (gas phase, 298.15 K, ±0.6 kcal/mol):

reaction,ΔH (kcal/mol),ΔG (kcal/mol)
OCC1CCCC(Cc2ccccc2)C1 + ClCl → OCC1CCCC(Cc2ccccc2)C1Cl + Cl,-30.6,-29.5
Oc1ccc(O)s1 + ClCl → Oc1cc(Cl)c(O)s1 + Cl,-29.0,-28.7
O=S(=O)(Cc1ccccc1)NCCl + ClCl → O=S(=O)(Cc1cccc(Cl)c1)NCCl + Cl,-29.1,-28.3
O=C(CCO)CB(O)O → O=CCC(=O)CB(O)O + [H][H],19.3,10.3
Fc1ccc(C2=CCCC2)cc1 + [H][H] → Fc1ccc(C2CCCC2)cc1,-22.3,-13.6
CC#CC=CC(=O)O + CN → CC#CC=CC(=O)NC + O,-6.7,-6.5